Conformers (calculated, isolated molecules, atoms numbered as in the SMILES, hydrogens last, from a machine-learned potential, ±0.1 kcal/mol):

CO/C(=C\Sc1cccnc1)c1c(CCO)cc(Cl)c(OC)c1Br:

conformer,shape,relative energy (kcal/mol)
1,C1-O2-C3-C4 170°; C3-C4-S5-C6 110°; C4-S5-C6-C7 136°; O2-C3-C12-C13 -82°; C12-C13-C14-C15 -98°; hydrogen bond O16-H···N10 2.00 Å,0.00
2,C1-O2-C3-C4 152°; C3-C4-S5-C6 -152°; C4-S5-C6-C7 -146°; O2-C3-C12-C13 -74°; C12-C13-C14-C15 -90°,3.12
3,C1-O2-C3-C4 141°; C3-C4-S5-C6 -47°; C4-S5-C6-C7 -65°; O2-C3-C12-C13 -73°; C12-C13-C14-C15 -89°,3.85
4,C1-O2-C3-C4 -150°; C3-C4-S5-C6 147°; C4-S5-C6-C7 148°; O2-C3-C12-C13 73°; C12-C13-C14-C15 -169°,4.68
5,C1-O2-C3-C4 -167°; C3-C4-S5-C6 -153°; C4-S5-C6-C7 -147°; O2-C3-C12-C13 -105°; C12-C13-C14-C15 -112°,4.86

COC(=O)[C@H]1C(=O)N[C@H]1S(C)(=O)=O:

conformer,shape,relative energy (kcal/mol)
1,C1-O2-C3-O4 4°; O2-C3-C5-C6 20°; N8-C9-S10-C11 -173°,0.00
2,C1-O2-C3-O4 -5°; O2-C3-C5-C6 151°; N8-C9-S10-C11 33°,0.76
3,C1-O2-C3-O4 -6°; O2-C3-C5-C6 -163°; N8-C9-S10-C11 -167°,2.68

C=C[C@H]1[C@H]2CC[C@H](C[C@H](O)OC)C[C@H]2C[C@@]2(CN)CCCCC[C@@H]12:

conformer,shape,relative energy (kcal/mol)
1,C1-C2-C3-C4 17°; C6-C7-C8-C9 61°; C7-C8-C9-O10 179°; C8-C9-O10-H38 -53°; C8-C9-O11-C12 -172°; C2 on C3 equatorial; C5 on C4 axial; C13 on C14 equatorial; C17 on C16 axial; C19 on C16 equatorial; C23 on C24 axial; C3 on C4 equatorial; C8 on C7 equatorial; C15 on C14 axial,0.00
2,C1-C2-C3-C4 -151°; C6-C7-C8-C9 178°; C7-C8-C9-O10 -53°; C8-C9-O10-H38 -55°; C8-C9-O11-C12 -169°; C2 on C3 equatorial; C5 on C4 axial; C13 on C14 equatorial; C17 on C16 axial; C19 on C16 equatorial; C23 on C24 axial; C3 on C4 equatorial; C8 on C7 equatorial; C15 on C14 axial,0.47
3,C1-C2-C3-C4 -151°; C6-C7-C8-C9 -81°; C7-C8-C9-O10 -176°; C8-C9-O10-H38 -54°; C8-C9-O11-C12 -171°; C2 on C3 equatorial; C5 on C4 axial; C13 on C14 equatorial; C17 on C16 axial; C19 on C16 equatorial; C23 on C24 axial; C3 on C4 equatorial; C8 on C7 equatorial; C15 on C14 axial,2.02
4,C1-C2-C3-C4 -150°; C6-C7-C8-C9 -46°; C7-C8-C9-O10 77°; C8-C9-O10-H38 -55°; C8-C9-O11-C12 -168°; C2 on C3 equatorial; C5 on C4 axial; C13 on C14 equatorial; C17 on C16 axial; C19 on C16 equatorial; C23 on C24 axial; C3 on C4 equatorial; C8 on C7 equatorial; C15 on C14 axial,3.42
5,C1-C2-C3-C4 111°; C6-C7-C8-C9 70°; C7-C8-C9-O10 -65°; C8-C9-O10-H38 -54°; C8-C9-O11-C12 -170°,4.48

CC(=O)[C@H](N)[C@]12CCCC[C@@]1(C#N)CCC[C@H]2C:

conformer,shape,relative energy (kcal/mol)
1,C1-C2-C4-N5 -83°; C2-C4-N5-H23 163°; C2-C4-C6-C7 -26°; C4 on C6 axial; C17 on C6 equatorial; C12 on C11 equatorial; C14 on C11 axial; C4 on C6 equatorial; C7 on C6 axial; C10 on C11 equatorial; C12 on C11 axial; C18 on C17 equatorial,0.00
2,C1-C2-C4-N5 -2°; C2-C4-N5-H23 176°; C2-C4-C6-C7 -41°; C4 on C6 axial; C17 on C6 equatorial; C12 on C11 equatorial; C14 on C11 axial; C4 on C6 equatorial; C7 on C6 axial; C10 on C11 equatorial; C12 on C11 axial; C18 on C17 equatorial; hydrogen bond N5-H···N13 2.28 Å,2.61
3,C1-C2-C4-N5 -94°; C2-C4-N5-H23 -42°; C2-C4-C6-C7 -21°; C4 on C6 axial; C17 on C6 equatorial; C12 on C11 equatorial; C14 on C11 axial; C4 on C6 equatorial; C7 on C6 axial; C10 on C11 equatorial; C12 on C11 axial; C18 on C17 equatorial,3.02
4,C1-C2-C4-N5 -106°; C2-C4-N5-H23 179°; C2-C4-C6-C7 94°; C4 on C6 axial; C17 on C6 equatorial; C12 on C11 equatorial; C14 on C11 axial; C4 on C6 equatorial; C7 on C6 axial; C10 on C11 equatorial; C12 on C11 axial; C18 on C17 equatorial,3.98
5,C1-C2-C4-N5 10°; C2-C4-N5-H23 -72°; C2-C4-C6-C7 -57°; C4 on C6 axial; C17 on C6 equatorial; C12 on C11 equatorial; C14 on C11 axial; C4 on C6 equatorial; C7 on C6 axial; C10 on C11 equatorial; C12 on C11 axial; C18 on C17 equatorial,4.71

CC(=O)[C@H](N)[C@@]12CCCC[C@]1(C#N)CCC[C@H]2C:

conformer,shape,relative energy (kcal/mol)
1,C1-C2-C4-N5 -111°; C2-C4-N5-H23 172°; C2-C4-C6-C7 177°; C4 on C6 equatorial; C17 on C6 axial; C12 on C11 axial; C14 on C11 equatorial; C4 on C6 axial; C7 on C6 equatorial; C10 on C11 axial; C12 on C11 equatorial; C18 on C17 equatorial,0.00
2,C1-C2-C4-N5 -133°; C2-C4-N5-H23 -32°; C2-C4-C6-C7 50°; C4 on C6 axial; C17 on C6 equatorial; C12 on C11 equatorial; C14 on C11 axial; C4 on C6 equatorial; C7 on C6 axial; C10 on C11 equatorial; C12 on C11 axial; C18 on C17 axial,0.73
3,C1-C2-C4-N5 22°; C2-C4-N5-H23 47°; C2-C4-C6-C7 49°; C4 on C6 axial; C17 on C6 equatorial; C12 on C11 equatorial; C14 on C11 axial; C4 on C6 equatorial; C7 on C6 axial; C10 on C11 equatorial; C12 on C11 axial; C18 on C17 axial,1.45
4,C1-C2-C4-N5 -61°; C2-C4-N5-H23 151°; C2-C4-C6-C7 61°; C4 on C6 axial; C17 on C6 equatorial; C12 on C11 equatorial; C14 on C11 axial; C4 on C6 equatorial; C7 on C6 axial; C10 on C11 equatorial; C12 on C11 axial; C18 on C17 axial,1.92
5,C1-C2-C4-N5 27°; C2-C4-N5-H23 -57°; C2-C4-C6-C7 -59°; C4 on C6 equatorial; C17 on C6 axial; C12 on C11 axial; C14 on C11 equatorial; C4 on C6 axial; C7 on C6 equatorial; C10 on C11 axial; C12 on C11 equatorial; C18 on C17 equatorial,1.97

CC(=O)[C@H](N)[C@@]12CCCC[C@]1(C#N)CCC[C@@H]2C:

conformer,shape,relative energy (kcal/mol)
1,C1-C2-C4-N5 -106°; C2-C4-N5-H23 -49°; C2-C4-C6-C7 169°; C4 on C6 axial; C17 on C6 equatorial; C12 on C11 equatorial; C14 on C11 axial; C4 on C6 equatorial; C7 on C6 axial; C10 on C11 equatorial; C12 on C11 axial; C18 on C17 equatorial,0.00
2,C1-C2-C4-N5 -116°; C2-C4-N5-H23 -38°; C2-C4-C6-C7 56°; C4 on C6 axial; C17 on C6 equatorial; C12 on C11 equatorial; C14 on C11 axial; C4 on C6 equatorial; C7 on C6 axial; C10 on C11 equatorial; C12 on C11 axial; C18 on C17 equatorial,1.85
3,C1-C2-C4-N5 35°; C2-C4-N5-H23 55°; C2-C4-C6-C7 -69°; C4 on C6 axial; C17 on C6 equatorial; C12 on C11 equatorial; C14 on C11 axial; C4 on C6 equatorial; C7 on C6 axial; C10 on C11 equatorial; C12 on C11 axial; C18 on C17 equatorial,1.95
4,C1-C2-C4-N5 66°; C2-C4-N5-H23 -49°; C2-C4-C6-C7 56°; C4 on C6 axial; C17 on C6 equatorial; C12 on C11 equatorial; C14 on C11 axial; C4 on C6 equatorial; C7 on C6 axial; C10 on C11 equatorial; C12 on C11 axial; C18 on C17 equatorial,4.83